Computed reaction enthalpies from bond strengths (isolated molecules, 298.15 K, bond dissociation enthalpies in kcal/mol, ±0.5 kcal/mol):

Cc1cccc(C(=O)CCc2ccccc2)c1 + F (hydrogen fluoride) → CF (fluoromethane) + O=C(CCc1ccccc1)c1ccccc1
Broken: C-C in Cc1cccc(C(=O)CCc2ccccc2)c1 103.5, F-H in F (hydrogen fluoride) 136.3
Formed: C-F in CF (fluoromethane) 110.3, C-H in O=C(CCc1ccccc1)c1ccccc1 112.7
ΔH = 239.8 - 223.0 = 16.8 kcal/mol

SC1CCC(c2ccccc2)CC1 + CCl (chloromethane) → CSC1CCC(c2ccccc2)CC1 + Cl (hydrogen chloride)
Broken: S-H in SC1CCC(c2ccccc2)CC1 87.7, C-Cl in CCl (chloromethane) 83.6
Formed: S-C in CSC1CCC(c2ccccc2)CC1 73.7, H-Cl in Cl (hydrogen chloride) 103.0
ΔH = 171.3 - 176.7 = -5.4 kcal/mol

CCC1CC1C(F)(F)F + BrBr (bromine) → CC(Br)C1CC1C(F)(F)F + Br (hydrogen bromide)
Broken: C-H in CCC1CC1C(F)(F)F 97.5, Br-Br in BrBr (bromine) 46.0
Formed: C-Br in CC(Br)C1CC1C(F)(F)F 69.3, H-Br in Br (hydrogen bromide) 87.2
ΔH = 143.5 - 156.5 = -13.0 kcal/mol

C=CC=CCN + CCl (chloromethane) → C (methane) + C=CC=CC(N)Cl
Broken: H-C in C=CC=CCN 72.8, C-Cl in CCl (chloromethane) 83.6
Formed: H-C in C (methane) 104.7, C-Cl in C=CC=CC(N)Cl 62.8
ΔH = 156.4 - 167.5 = -11.1 kcal/mol

N#CCC(=O)C(=O)CC(=O)O + O (water) → O=C(O)CO + N#CCC(=O)C=O
Broken: C-C in N#CCC(=O)C(=O)CC(=O)O 79.5, O-H in O (water) 118.6
Formed: C-O in O=C(O)CO 90.6, C-H in N#CCC(=O)C=O 88.6
ΔH = 198.1 - 179.2 = 18.9 kcal/mol